Vibrations of CC(C)c1ccc2cccc(C(C)C)c2c1, C16H20 (computed, isolated molecules, harmonic)

Frequencies (harmonic, cm-1): 37, 62, 74, 121, 126, 174, 200, 212, 233, 238, 262, 273, 289, 309, 326, 377, 398, 424, 448, 466, 517, 550, 555, 579, 600, 693, 698, 712, 764, 804, 842, 848, 856, 900, 915, 920, 932, 936, 942, 973, 978, 979, 988, 1037, 1062, 1068, 1119, 1139, 1140, 1165, 1173, 1185, 1200, 1233, 1244, 1278, 1285, 1331, 1339, 1350, 1361, 1395, 1402, 1404, 1406, 1417, 1421, 1424, 1481, 1487, 1492, 1494, 1497, 1502, 1509, 1513, 1517, 1521, 1549, 1627, 1645, 1674, 3030, 3031, 3032, 3034, 3035, 3037, 3103, 3104, 3109, 3110, 3115, 3117, 3118, 3120, 3167, 3174, 3185, 3186, 3191, 3206
Zero-point energy: 198.5 kcal/mol
Entropy at 298.15 K (vibrations below 60 cm^-1 counted as 60): 511.9 J/(mol K)
Rotational constants (GHz): 0.821, 0.360, 0.275